# Electron affinities of radicals, computed (gas phase, 298.15 K, ±0.03 eV)

| radical | anion | electron affinity (eV) |
| --- | --- | --- |
| CC(C)(C)[C](c1c[nH]cn1)S(N)(=O)=O | CC(C)(C)[C-](c1c[nH]cn1)S(N)(=O)=O | 1.824 |
| CC(C)(C)C(C1=C[N]C=N1)S(N)(=O)=O | CC(C)(C)C(c1c[n-]cn1)S(N)(=O)=O | 3.402 |
| CC(C)(C)C(c1c[nH]cn1)S([NH])(=O)=O | CC(C)(C)C(c1c[nH]cn1)S([NH-])(=O)=O | 3.228 |